Electron affinities of radicals, computed (gas phase, 298.15 K, machine-learned potential, ±0.5 kcal/mol):

radical: anion | electron affinity (kcal/mol)
O=C([CH]O)OCC1CC1: O=C([CH-]O)OCC1CC1 | 28.9
[O]CC(=O)OCC1CC1: O=C(C[O-])OCC1CC1 | 56.4
O=C([CH]O)OCCO: O=C([CH-]O)OCCO | 39.8
[O]CC(=O)OCCO: O=C(C[O-])OCCO | 56.8
[O]CCOC(=O)CO: O=C(CO)OCC[O-] | 53.8
O=C([CH]O)OCCl: O=C([CH-]O)OCCl | 39.6
[O]CC(=O)OCCl: O=C(C[O-])OCCl | 63.4